Calculated tautomeric equilibria (isolated molecules, 298.15 K, ±0.6 kcal/mol)

tautomer A: tautomer B | ΔH (A to B) (kcal/mol) | ΔG (A to B) (kcal/mol) | B at equilibrium (%)
- C#CCC(=O)c1cccc(C=C)c1: C#CC=C(O)c1cccc(C=C)c1 | 2.7 | 2.8 | <1
- O=C(O)COc1cccc(C(F)(F)F)c1: OC(O)=COc1cccc(C(F)(F)F)c1 | 22.9 | 22.3 | <1
- CC(=O)Nc1cc(C=O)cc(OC(C)=O)c1: C=C(O)Nc1cc(C=O)cc(OC(C)=O)c1 | 23.8 | 24.5 | <1
- CC(=O)Nc1cc(C=O)cc(OC(C)=O)c1: C=C(O)Nc1cc(C=O)cc(OC(=C)O)c1 | 48.6 | 49.8 | <1
- CC(=O)Nc1cc(C=O)cc(OC(C)=O)c1: C=C(O)Oc1cc(C=O)cc(NC(C)=O)c1 | 25.2 | 25.6 | <1
- CC(=O)Nc1cc(C=O)cc(OC(C)=O)c1: CC(=O)Oc1cc(C=O)cc(N=C(C)O)c1 | 9.3 | 9.9 | <1
- CC(=O)Nc1ncccc1F: C=C(O)Nc1ncccc1F | 17.8 | 18.2 | <1
- CC(=O)Nc1ncccc1F: CC(O)=Nc1ncccc1F | 4.3 | 4.6 | <1
- CC(=O)Nc1ncccc1F: CC(=O)N=c1[nH]cccc1F | 7.0 | 7.0 | <1
- CC(=O)Nc1ncccc1F: C=C(O)N=c1[nH]cccc1F | 31.7 | 32.2 | <1